**Bond dissociation enthalpy by substituent, calculated (gas phase, 298.15 K, ±0.02 eV)**

{"substituent": "bromo", "molecule": "COc1ccc(CC(=O)CBr)cc1", "product": "COc1ccc([CH]C(=O)CBr)cc1 + [H]", "bond_dissociation_enthalpy_ev": 3.561}
{"substituent": "acetoxy", "molecule": "COc1ccc(CC(=O)COC(C)=O)cc1", "product": "COc1ccc([CH]C(=O)COC(C)=O)cc1 + [H]", "bond_dissociation_enthalpy_ev": 3.564}
{"substituent": "H", "molecule": "COc1ccc(CC(C)=O)cc1", "product": "COc1ccc([CH]C(C)=O)cc1 + [H]", "bond_dissociation_enthalpy_ev": 3.567}
{"substituent": "propargyl", "molecule": "C#CCCC(=O)Cc1ccc(OC)cc1", "product": "C#CCCC(=O)[CH]c1ccc(OC)cc1 + [H]", "bond_dissociation_enthalpy_ev": 3.571}
{"substituent": "silyl", "molecule": "COc1ccc(CC(=O)C[SiH3])cc1", "product": "COc1ccc([CH]C(=O)C[SiH3])cc1 + [H]", "bond_dissociation_enthalpy_ev": 3.602}
{"substituent": "2-hydroxyethyl", "molecule": "COc1ccc(CC(=O)CCCO)cc1", "product": "COc1ccc([CH]C(=O)CCCO)cc1 + [H]", "bond_dissociation_enthalpy_ev": 3.628}

{"substituent": "dimethylamino", "molecule": "CN(C)CCCCF", "product": "[CH2]N(C)C + [CH2]CCF", "bond_dissociation_enthalpy_ev": 3.531}
{"substituent": "formyl", "molecule": "O=CCCCCF", "product": "[CH2]C=O + [CH2]CCF", "bond_dissociation_enthalpy_ev": 3.605}
{"substituent": "hydroxy", "molecule": "OCCCCF", "product": "[CH2]O + [CH2]CCF", "bond_dissociation_enthalpy_ev": 3.765}
{"substituent": "methoxy", "molecule": "COCCCCF", "product": "[CH2]OC + [CH2]CCF", "bond_dissociation_enthalpy_ev": 3.780}
{"substituent": "tert-butyl", "molecule": "CC(C)(C)CCCCF", "product": "[CH2]C(C)(C)C + [CH2]CCF", "bond_dissociation_enthalpy_ev": 3.857}
{"substituent": "ethyl", "molecule": "CCCCCCF", "product": "[CH2]CC + [CH2]CCF", "bond_dissociation_enthalpy_ev": 3.862}
{"substituent": "hydroxymethyl", "molecule": "OCCCCCF", "product": "[CH2]CO + [CH2]CCF", "bond_dissociation_enthalpy_ev": 3.865}
{"substituent": "benzyl", "molecule": "FCCCCCc1ccccc1", "product": "[CH2]CCF + [CH2]Cc1ccccc1", "bond_dissociation_enthalpy_ev": 3.896}
{"substituent": "bromo", "molecule": "FCCCCBr", "product": "[CH2]CCF + [CH2]Br", "bond_dissociation_enthalpy_ev": 3.912}
{"substituent": "dimethoxyphosphoryl", "molecule": "COP(=O)(CCCCF)OC", "product": "[CH2]P(=O)(OC)OC + [CH2]CCF", "bond_dissociation_enthalpy_ev": 3.921}
{"substituent": "phosphono", "molecule": "O=P(O)(O)CCCCF", "product": "[CH2]P(=O)(O)O + [CH2]CCF", "bond_dissociation_enthalpy_ev": 3.924}
{"substituent": "fluoro", "molecule": "FCCCCF", "product": "[CH2]F + [CH2]CCF", "bond_dissociation_enthalpy_ev": 4.008}

{"substituent": "methyl", "molecule": "CCc1ccc(C)cc1", "product": "CCc1[c]cc(C)cc1 + [H]", "bond_dissociation_enthalpy_ev": 4.870}
{"substituent": "acetamido", "molecule": "CCc1ccc(NC(C)=O)cc1", "product": "CCc1[c]cc(NC(C)=O)cc1 + [H]", "bond_dissociation_enthalpy_ev": 4.875}
{"substituent": "hydroxy", "molecule": "CCc1ccc(O)cc1", "product": "CCc1[c]cc(O)cc1 + [H]", "bond_dissociation_enthalpy_ev": 4.878}
{"substituent": "bromo", "molecule": "CCc1ccc(Br)cc1", "product": "CCc1[c]cc(Br)cc1 + [H]", "bond_dissociation_enthalpy_ev": 4.884}
{"substituent": "4-pyridyl", "molecule": "CCc1ccc(-c2ccncc2)cc1", "product": "CCc1[c]cc(-c2ccncc2)cc1 + [H]", "bond_dissociation_enthalpy_ev": 4.884}
{"substituent": "ethynyl", "molecule": "C#Cc1ccc(CC)cc1", "product": "C#Cc1c[c]c(CC)cc1 + [H]", "bond_dissociation_enthalpy_ev": 4.888}
{"substituent": "acetoxy", "molecule": "CCc1ccc(OC(C)=O)cc1", "product": "CCc1[c]cc(OC(C)=O)cc1 + [H]", "bond_dissociation_enthalpy_ev": 4.889}
{"substituent": "carboxy", "molecule": "CCc1ccc(C(=O)O)cc1", "product": "CCc1[c]cc(C(=O)O)cc1 + [H]", "bond_dissociation_enthalpy_ev": 4.897}
{"substituent": "methylsulfonyl", "molecule": "CCc1ccc(S(C)(=O)=O)cc1", "product": "CCc1[c]cc(S(C)(=O)=O)cc1 + [H]", "bond_dissociation_enthalpy_ev": 4.902}
{"substituent": "trifluoromethyl", "molecule": "CCc1ccc(C(F)(F)F)cc1", "product": "CCc1[c]cc(C(F)(F)F)cc1 + [H]", "bond_dissociation_enthalpy_ev": 4.905}
{"substituent": "cyano", "molecule": "CCc1ccc(C#N)cc1", "product": "CCc1[c]cc(C#N)cc1 + [H]", "bond_dissociation_enthalpy_ev": 4.908}